Computed positions (Å) and forces (kJ/mol/Å, ±0.9), distorted molecules. Atoms in the order of the SMILES, hydrogens last

N#Cc1ccc(/C=C/OCO)cc1:

Energy above the relaxed shape: 155.2 kJ/mol

Positions:
N1 -3.408 -0.917 -4.568
C2 -2.751 -0.667 -3.744
C3 -1.904 -0.463 -2.577
C4 -0.823 0.406 -2.645
C5 -0.032 0.677 -1.502
C6 -0.284 -0.028 -0.273
C7 0.560 0.150 0.878
C8 1.772 0.672 0.855
O9 2.623 0.847 1.873
C10 2.075 0.821 3.200
O11 1.669 -0.496 3.632
C12 -1.379 -0.996 -0.220
C13 -2.137 -1.165 -1.429
H14 -0.696 0.908 -3.522
H15 0.867 1.324 -1.553
H16 0.083 -0.158 1.830
H17 2.356 0.841 -0.140
H18 1.084 1.449 3.132
H19 2.745 1.327 3.852
H20 2.422 -0.942 3.748
H21 -1.604 -1.434 0.659
H22 -3.028 -1.871 -1.322

Forces:
N1 -632.5 -221.5 -807.3
C2 664.4 212.3 867.3
C3 4.5 7.2 -96.3
C4 32.1 -23.4 287.4
C5 -21.2 -113.6 3.5
C6 -124.1 -85.6 -171.8
C7 -159.1 -27.0 149.9
C8 214.8 -12.5 -241.2
O9 44.0 13.8 166.7
C10 -357.9 11.5 -141.3
O11 -329.4 418.9 -113.5
C12 177.3 360.0 -487.6
C13 -142.0 -181.8 332.5
H14 66.2 130.9 -209.3
H15 -98.7 -28.6 -10.4
H16 63.1 21.3 -56.8
H17 -127.5 -12.1 182.6
H18 169.5 -122.8 37.5
H19 81.8 -7.9 36.2
H20 422.7 -280.6 77.1
H21 -75.6 -159.6 248.1
H22 127.7 101.2 -52.9

O=C(CO)CC(=O)CCl:

Energy above the relaxed shape: 135.4 kJ/mol

Positions:
O1 -0.381 0.274 1.509
C2 -0.306 0.754 0.359
C3 -1.161 1.742 -0.239
O4 -2.139 2.148 0.674
C5 1.038 0.375 -0.506
C6 1.548 -1.111 -0.007
O7 2.647 -1.264 0.211
C8 0.550 -2.220 0.080
Cl9 -0.810 -2.137 -1.128
H10 -0.495 2.618 -0.589
H11 -1.653 1.369 -1.102
H12 -2.003 1.626 1.547
H13 0.643 0.300 -1.485
H14 1.730 1.023 -0.282
H15 0.096 -2.220 1.074
H16 1.031 -3.154 -0.101

Forces:
O1 -77.4 138.5 -229.1
C2 438.5 -281.3 167.6
C3 -42.8 218.7 69.9
O4 -15.1 -58.6 197.9
C5 -574.3 -511.0 187.3
C6 -656.6 368.2 -265.2
O7 669.7 -128.2 164.0
C8 -130.8 -26.8 7.5
Cl9 56.9 21.8 48.6
H10 -84.3 -107.6 56.5
H11 -21.2 -53.5 -101.1
H12 -7.4 110.6 -212.3
H13 40.3 16.8 -129.9
H14 363.8 336.5 65.2
H15 2.4 5.9 -21.8
H16 38.3 -50.3 -5.1